Relaxed molecules, calculated positions (Å). Atoms in the order of the SMILES, hydrogens last

# OC/C=C\OC(F)(F)F

C3=C4 Z: C2 and O5 on the same side

O1: at (-1.089, 2.705, -0.490)
C2: at (0.072, 1.906, -0.306)
C3: at (-0.091, 0.955, 0.835)
C4: at (0.012, -0.366, 0.753)
O5: at (0.313, -0.971, -0.460)
C6: at (0.431, -2.312, -0.429)
F7: at (-0.689, -2.909, -0.019)
F8: at (1.405, -2.712, 0.389)
F9: at (0.707, -2.724, -1.649)
H10: at (-1.817, 2.117, -0.704)
H11: at (0.873, 2.611, -0.091)
H12: at (0.333, 1.370, -1.219)
H13: at (-0.337, 1.367, 1.803)
H14: at (-0.123, -1.036, 1.588)

# Cc1ccc(N[C@@H](C(=O)O)c2cccs2)cc1

C7 [C@@H]: H24, C8, C11 clockwise seen from N6

C1: at (-3.961, 2.769, -0.431)
C2: at (-2.584, 2.203, -0.223)
C3: at (-2.243, 0.936, -0.679)
C4: at (-0.979, 0.392, -0.463)
C5: at (-0.012, 1.124, 0.225)
N6: at (1.259, 0.613, 0.495)
C7: at (1.784, -0.459, -0.307)
C8: at (3.302, -0.336, -0.306)
O9: at (3.919, 0.517, 0.272)
O10: at (3.876, -1.285, -1.058)
C11: at (1.349, -1.811, 0.194)
C12: at (1.237, -2.984, -0.497)
C13: at (0.830, -4.065, 0.330)
C14: at (0.645, -3.680, 1.628)
S15: at (0.951, -2.012, 1.852)
C16: at (-0.344, 2.402, 0.689)
C17: at (-1.606, 2.926, 0.466)
H18: at (-4.449, 2.304, -1.285)
H19: at (-3.921, 3.843, -0.606)
H20: at (-4.591, 2.601, 0.443)
H21: at (-2.978, 0.349, -1.216)
H22: at (-0.764, -0.608, -0.815)
H23: at (1.960, 1.303, 0.716)
H24: at (1.475, -0.376, -1.360)
H25: at (4.829, -1.139, -1.006)
H26: at (1.448, -3.069, -1.553)
H27: at (0.676, -5.074, -0.022)
H28: at (0.326, -4.285, 2.459)
H29: at (0.398, 2.982, 1.223)
H30: at (-1.835, 3.919, 0.829)

# O=C(CCCl)O/N=C/c1ccc(Cl)cc1

N7=C8 E: O6 and C9 on opposite sides

O1: at (3.958, -1.459, -0.756)
C2: at (2.821, -1.291, -0.420)
C3: at (1.996, -2.287, 0.348)
C4: at (2.822, -3.522, 0.637)
Cl5: at (1.839, -4.696, 1.554)
O6: at (2.234, -0.103, -0.764)
N7: at (0.897, 0.011, -0.329)
C8: at (0.435, 1.144, -0.694)
C9: at (-0.939, 1.525, -0.374)
C10: at (-1.796, 0.674, 0.333)
C11: at (-3.093, 1.066, 0.617)
C12: at (-3.537, 2.317, 0.192)
Cl13: at (-5.154, 2.806, 0.551)
C14: at (-2.704, 3.175, -0.510)
C15: at (-1.405, 2.771, -0.790)
H16: at (1.641, -1.829, 1.271)
H17: at (1.104, -2.537, -0.225)
H18: at (3.694, -3.290, 1.238)
H19: at (3.145, -4.012, -0.276)
H20: at (1.059, 1.840, -1.250)
H21: at (-1.439, -0.292, 0.656)
H22: at (-3.761, 0.416, 1.161)
H23: at (-3.069, 4.138, -0.831)
H24: at (-0.747, 3.434, -1.338)

# NCCC(=O)/C=C(/O)CN

C6=C7 E: C4 and O8 on opposite sides

N1: at (1.888, 1.403, -2.531)
C2: at (1.366, 2.344, -1.543)
C3: at (-0.007, 1.901, -1.076)
C4: at (0.022, 0.621, -0.265)
O5: at (1.081, 0.041, -0.042)
C6: at (-1.267, 0.150, 0.216)
C7: at (-1.409, -0.966, 0.963)
O8: at (-2.616, -1.351, 1.379)
C9: at (-0.279, -1.882, 1.399)
N10: at (-0.826, -2.960, 2.234)
H11: at (2.743, 1.762, -2.934)
H12: at (2.127, 0.543, -2.053)
H13: at (1.275, 3.321, -2.018)
H14: at (2.016, 2.460, -0.669)
H15: at (-0.476, 2.673, -0.460)
H16: at (-0.661, 1.745, -1.937)
H17: at (-2.153, 0.716, -0.031)
H18: at (-2.442, -2.170, 1.891)
H19: at (0.476, -1.297, 1.919)
H20: at (0.213, -2.276, 0.513)
H21: at (-0.480, -2.908, 3.179)
H22: at (-0.590, -3.868, 1.868)

# C=CO[C@@H](/C=C\F)P(C)C

C4 [C@@H]: H14, C5, P8 clockwise seen from O3
C5=C6 Z: C4 and F7 on the same side

C1: at (0.947, 0.756, 2.658)
C2: at (1.355, -0.410, 2.161)
O3: at (1.135, -0.923, 0.922)
C4: at (0.389, -0.112, 0.015)
C5: at (1.235, 0.986, -0.539)
C6: at (0.872, 2.256, -0.632)
F7: at (-0.323, 2.683, -0.182)
P8: at (-0.158, -1.272, -1.339)
C9: at (-1.367, -2.241, -0.356)
C10: at (-1.315, -0.120, -2.184)
H11: at (1.209, 0.989, 3.678)
H12: at (0.375, 1.482, 2.101)
H13: at (1.939, -1.107, 2.746)
H14: at (-0.493, 0.291, 0.520)
H15: at (2.212, 0.717, -0.919)
H16: at (1.463, 3.055, -1.051)
H17: at (-1.903, -2.920, -1.017)
H18: at (-0.833, -2.834, 0.384)
H19: at (-2.087, -1.596, 0.151)
H20: at (-0.754, 0.634, -2.730)
H21: at (-1.903, -0.689, -2.903)
H22: at (-1.992, 0.374, -1.485)

# CC(=O)CCSC(=O)C[C@@H]1CO1

C1: at (-1.034, -1.771, -2.964)
C2: at (-0.145, -2.245, -1.849)
O3: at (-0.371, -3.261, -1.229)
C4: at (1.064, -1.384, -1.541)
C5: at (1.678, -1.699, -0.191)
S6: at (0.592, -1.220, 1.168)
C7: at (0.932, 0.509, 1.195)
O8: at (1.710, 1.056, 0.448)
C9: at (0.148, 1.266, 2.248)
C10: at (-0.498, 2.478, 1.641)
C11: at (-1.786, 2.966, 2.121)
O12: at (-1.693, 2.224, 0.900)
H13: at (-0.444, -1.498, -3.838)
H14: at (-1.560, -0.872, -2.635)
H15: at (-1.755, -2.541, -3.219)
H16: at (0.802, -0.329, -1.612)
H17: at (1.798, -1.570, -2.334)
H18: at (1.834, -2.769, -0.076)
H19: at (2.618, -1.170, -0.057)
H20: at (-0.606, 0.626, 2.704)
H21: at (0.858, 1.573, 3.020)
H22: at (0.179, 3.174, 1.159)
H23: at (-2.042, 4.010, 2.002)
H24: at (-2.278, 2.444, 2.933)